Calculated vibrations (gas phase, harmonic):

**CCC(=O)CC(=O)Cl, C5H7ClO2**

Harmonic vibrations (cm^-1): 40, 51, 65, 154, 216, 237, 266, 391, 452, 495, 501, 615, 729, 778, 841, 915, 994, 1013, 1084, 1104, 1150, 1233, 1288, 1329, 1397, 1424, 1442, 1462, 1502, 1509, 1783, 1843, 3028, 3059, 3063, 3077, 3129, 3138, 3142
Zero-point energy: 299 kJ/mol
Entropy at 298.15 K (vibrations below 60 cm^-1 counted as 60): 401.8 J/(mol K)
Rotational constants (GHz): 4.185, 0.788, 0.737

**C1COc2[nH]nnc2C1, C5H7N3O**

Harmonic vibrations (cm^-1): 122, 223, 314, 345, 401, 454, 515, 525, 689, 700, 718, 725, 873, 890, 935, 1007, 1010, 1030, 1073, 1105, 1211, 1220, 1234, 1259, 1308, 1309, 1368, 1379, 1388, 1412, 1482, 1498, 1512, 1565, 1671, 3040, 3046, 3054, 3100, 3109, 3143, 3680
Zero-point energy: 339 kJ/mol
Entropy at 298.15 K (vibrations below 60 cm^-1 counted as 60): 341.0 J/(mol K)
Rotational constants (GHz): 3.524, 1.633, 1.160

**Nc1ccc(CCCl)cc1, C8H10ClN**

Harmonic vibrations (cm^-1): 37, 67, 83, 188, 243, 273, 304, 372, 404, 416, 499, 535, 636, 653, 723, 749, 773, 809, 830, 838, 864, 951, 970, 1005, 1034, 1065, 1093, 1142, 1155, 1198, 1234, 1275, 1302, 1306, 1344, 1358, 1361, 1472, 1490, 1503, 1560, 1634, 1658, 1676, 3056, 3089, 3104, 3154, 3166, 3166, 3182, 3184, 3566, 3668
Zero-point energy: 433 kJ/mol
Entropy at 298.15 K (vibrations below 60 cm^-1 counted as 60): 411.6 J/(mol K)
Rotational constants (GHz): 4.212, 0.425, 0.404

**CC(=O)CC/N=C/CO, C6H11NO2**

Harmonic vibrations (cm^-1): 40, 58, 76, 124, 143, 204, 229, 267, 351, 418, 453, 468, 479, 607, 695, 771, 823, 872, 924, 960, 977, 1035, 1071, 1097, 1115, 1149, 1200, 1237, 1261, 1269, 1330, 1367, 1381, 1399, 1413, 1449, 1473, 1474, 1486, 1499, 1506, 1731, 1774, 3007, 3025, 3034, 3037, 3044, 3069, 3088, 3095, 3114, 3164, 3702
Zero-point energy: 443 kJ/mol
Entropy at 298.15 K (vibrations below 60 cm^-1 counted as 60): 422.5 J/(mol K)
Rotational constants (GHz): 2.772, 0.834, 0.781

**CC(=O)CC/N=C\CO, C6H11NO2**

Harmonic vibrations (cm^-1): 50, 86, 96, 135, 164, 186, 290, 291, 367, 383, 471, 507, 605, 689, 760, 781, 800, 819, 875, 944, 967, 1028, 1045, 1067, 1112, 1160, 1205, 1240, 1262, 1269, 1375, 1388, 1394, 1414, 1429, 1445, 1470, 1473, 1484, 1486, 1525, 1735, 1763, 2981, 3031, 3044, 3054, 3058, 3062, 3082, 3115, 3134, 3166, 3693
Zero-point energy: 445 kJ/mol
Entropy at 298.15 K (vibrations below 60 cm^-1 counted as 60): 410.8 J/(mol K)
Rotational constants (GHz): 2.581, 1.100, 0.934

**CO[C@@]1(O)C[C@H](CO)O[C@@H]1NC(=O)[C@@H]1CCNCOCC1, C13H24N2O6**

Harmonic vibrations (cm^-1): 20, 25, 46, 77, 88, 105, 120, 143, 147, 155, 176, 179, 192, 217, 225, 250, 260, 313, 328, 336, 356, 364, 402, 408, 436, 450, 487, 498, 526, 543, 561, 576, 594, 623, 658, 680, 740, 746, 776, 791, 828, 841, 860, 878, 895, 898, 923, 941, 960, 967, 1012, 1014, 1024, 1034, 1044, 1076, 1079, 1105, 1113, 1127, 1140, 1144, 1153, 1174, 1186, 1192, 1198, 1211, 1232, 1244, 1252, 1256, 1286, 1287, 1302, 1308, 1318, 1325, 1336, 1354, 1359, 1362, 1383, 1392, 1401, 1406, 1412, 1416, 1427, 1430, 1444, 1478, 1483, 1487, 1490, 1491, 1496, 1500, 1503, 1503, 1522, 1524, 1527, 1574, 1734, 3003, 3020, 3022, 3024, 3026, 3031, 3035, 3042, 3047, 3066, 3073, 3073, 3083, 3092, 3100, 3106, 3108, 3110, 3132, 3154, 3477, 3563, 3586, 3647
Zero-point energy: 1026 kJ/mol
Entropy at 298.15 K (vibrations below 60 cm^-1 counted as 60): 611.1 J/(mol K)
Rotational constants (GHz): 0.596, 0.166, 0.152